Reaction enthalpies from bond strengths, computed (isolated molecules, 298.15 K, bond dissociation enthalpies in kJ/mol, from a machine-learned potential, ±2 kJ/mol):

CC(=O)Oc1ccc(CO)s1 + Br → OCBr + CC(=O)Oc1cccs1
Broken: C-C in CC(=O)Oc1ccc(CO)s1 436.3, Br-H in Br 364.7
Formed: C-Br in OCBr 287.5, C-H in CC(=O)Oc1cccs1 491.6
ΔH = 801.0 - 779.1 = 21.9 kJ/mol

CC(=O)c1ccc(C(C)(C)C)s1 + OO → CC(=O)O + CC(C)(C)c1ccc(O)s1
Broken: C-C in CC(=O)c1ccc(C(C)(C)C)s1 436.6, O-O in OO 209.5
Formed: C-O in CC(=O)O 457.5, C-O in CC(C)(C)c1ccc(O)s1 461.1
ΔH = 646.1 - 918.6 = -272.5 kJ/mol